Computed proton affinities of NC(Br)c1ccccc1 (isolated molecules, 298.15 K, ±0.5 kcal/mol)

ion formed: atom | proton affinity (kcal/mol)
[NH3+]C(Br)c1ccccc1: N | 209.5